Conformers (computed, gas phase, atoms numbered as in the SMILES, hydrogens last, machine-learned potential, ±0.1 kcal/mol):

O=[N+]([O-])CC[N+](=O)[O-]:

conformer: shape, relative energy (kcal/mol)
- 1: O1-N2-C4-C5 12°; N2-C4-C5-N6 68°; C4-C5-N6-O7 13°, 0.00
- 2: O1-N2-C4-C5 89°; N2-C4-C5-N6 180°; C4-C5-N6-O7 91°, 2.73

Nc1cccc(/C=C/CF)c1:

- 1: H12-N1-C2-C3 28°; C5-C6-C7-C8 173°; C7-C8-C9-F10 -121°, 0.00
- 2: H12-N1-C2-C3 -27°; C5-C6-C7-C8 -7°; C7-C8-C9-F10 121°, 0.12

Nc1cccc(/C=C\CF)c1:

- 1: H12-N1-C2-C3 -29°; C5-C6-C7-C8 -144°; C7-C8-C9-F10 -95°, 0.00
- 2: H12-N1-C2-C3 28°; C5-C6-C7-C8 143°; C7-C8-C9-F10 -143°, 0.43
- 3: H12-N1-C2-C3 -27°; C5-C6-C7-C8 -39°; C7-C8-C9-F10 97°, 0.45
- 4: H12-N1-C2-C3 26°; C5-C6-C7-C8 -38°; C7-C8-C9-F10 96°, 0.46

CCOc1cc(N(C)C(C)=O)ccc1C(F)(F)F:

- 1: C1-C2-O3-C4 -178°; C2-O3-C4-C5 -3°; C5-C6-N7-C8 -131°; C6-N7-C9-C10 -3°; C13-C14-C15-F16 1°, 0.00
- 2: C1-C2-O3-C4 -180°; C2-O3-C4-C5 0°; C5-C6-N7-C8 50°; C6-N7-C9-C10 -3°; C13-C14-C15-F16 120°, 0.01
- 3: C1-C2-O3-C4 -178°; C2-O3-C4-C5 -1°; C5-C6-N7-C8 65°; C6-N7-C9-C10 12°; C13-C14-C15-F16 120°, 0.10
- 4: C1-C2-O3-C4 -176°; C2-O3-C4-C5 -3°; C5-C6-N7-C8 -150°; C6-N7-C9-C10 174°; C13-C14-C15-F16 119°, 0.63

N#CCCC(=O)/C=C\c1ccc(C(F)(F)F)cc1:

- 1: C2-C3-C4-C5 70°; C3-C4-C5-O6 20°; C4-C5-C7-C8 53°; C7-C8-C9-C10 37°; C11-C12-C13-F14 32°, 0.00
- 2: C2-C3-C4-C5 -176°; C3-C4-C5-O6 23°; C4-C5-C7-C8 57°; C7-C8-C9-C10 39°; C11-C12-C13-F14 -21°, 1.42
- 3: C2-C3-C4-C5 -180°; C3-C4-C5-O6 2°; C4-C5-C7-C8 165°; C7-C8-C9-C10 17°; C11-C12-C13-F14 -150°, 1.48
- 4: C2-C3-C4-C5 180°; C3-C4-C5-O6 -1°; C4-C5-C7-C8 -168°; C7-C8-C9-C10 -12°; C11-C12-C13-F14 -124°, 1.49
- 5: C2-C3-C4-C5 -179°; C3-C4-C5-O6 -4°; C4-C5-C7-C8 9°; C7-C8-C9-C10 82°; C11-C12-C13-F14 -146°, 2.22

O=C[C@@]1(C(F)F)C[C@@](O[C@@H]2CCS[C@@H]2F)(B(O)O)[C@H]1Cl:

- 1: O1-C2-C3-C4 -178°; C2-C3-C4-F5 61°; C7-C8-O9-C10 78°; C8-O9-C10-C11 -147°; C7-C8-B16-O17 -42°, 0.00
- 2: O1-C2-C3-C4 -142°; C2-C3-C4-F5 63°; C7-C8-O9-C10 -41°; C8-O9-C10-C11 -135°; C7-C8-B16-O17 -146°; hydrogen bond O17-H···O9 2.05 Å; hydrogen bond O18-H···O1 1.86 Å, 0.52
- 3: O1-C2-C3-C4 -139°; C2-C3-C4-F5 -180°; C7-C8-O9-C10 -43°; C8-O9-C10-C11 -137°; C7-C8-B16-O17 20°; hydrogen bond O17-H···O1 1.87 Å, 2.66
- 4: O1-C2-C3-C4 -68°; C2-C3-C4-F5 -65°; C7-C8-O9-C10 75°; C8-O9-C10-C11 -111°; C7-C8-B16-O17 29°, 4.34
- 5: O1-C2-C3-C4 16°; C2-C3-C4-F5 -173°; C7-C8-O9-C10 77°; C8-O9-C10-C11 -110°; C7-C8-B16-O17 20°, 4.77